**Electron affinities of radicals, calculated (gas phase, 298.15 K, from a machine-learned potential, ±0.5 kcal/mol)**

{"radical": "[CH2]S(=O)(=O)OCC=CC", "anion": "[CH2-]S(=O)(=O)OCC=CC", "electron_affinity_kcal_per_mol": 56.3}